Bond dissociation enthalpies (calculated, gas phase, 298.15 K, some bonds left out, ±1.8 kJ/mol)

O=C(O)CSCC1CC1

{"bond": "C-H", "radicals_formed": "O=C(O)CSCC1[CH]C1 + [H]", "bond_dissociation_enthalpy_kj_per_mol": 456.2}
{"bond": "C-O", "radicals_formed": "O=[C]CSCC1CC1 + [OH]", "bond_dissociation_enthalpy_kj_per_mol": 456.2}
{"bond": "C-H", "radicals_formed": "O=C(O)CSC[C]1CC1 + [H]", "bond_dissociation_enthalpy_kj_per_mol": 449.2}
{"bond": "C-H", "radicals_formed": "O=C(O)CS[CH]C1CC1 + [H]", "bond_dissociation_enthalpy_kj_per_mol": 393.9}
{"bond": "C-C", "radicals_formed": "[CH2]SCC(=O)O + [CH]1CC1", "bond_dissociation_enthalpy_kj_per_mol": 390.5}
{"bond": "C-H", "radicals_formed": "O=C(O)[CH]SCC1CC1 + [H]", "bond_dissociation_enthalpy_kj_per_mol": 362.4}
{"bond": "C-C", "radicals_formed": "O=[C]O + [CH2]SCC1CC1", "bond_dissociation_enthalpy_kj_per_mol": 356.0}
{"bond": "C-S", "radicals_formed": "O=C(O)C[S] + [CH2]C1CC1", "bond_dissociation_enthalpy_kj_per_mol": 309.0}
{"bond": "C-S", "radicals_formed": "[CH2]C(=O)O + [S]CC1CC1", "bond_dissociation_enthalpy_kj_per_mol": 291.6}

O=C(O)C1C=N1

{"bond": "O-H", "radicals_formed": "[O]C(=O)C1C=N1 + [H]", "bond_dissociation_enthalpy_kj_per_mol": 461.6}
{"bond": "C-O", "radicals_formed": "O=[C]C1C=N1 + [OH]", "bond_dissociation_enthalpy_kj_per_mol": 458.7}
{"bond": "C-H", "radicals_formed": "O=C(O)[C]1C=N1 + [H]", "bond_dissociation_enthalpy_kj_per_mol": 436.2}
{"bond": "C-H", "radicals_formed": "O=C(O)C1[C]=N1 + [H]", "bond_dissociation_enthalpy_kj_per_mol": 429.5}
{"bond": "C-C", "radicals_formed": "O=[C]O + [CH]1C=N1", "bond_dissociation_enthalpy_kj_per_mol": 405.7}

CSc1ccnnc1

{"bond": "C-H", "radicals_formed": "CSc1[c]cnnc1 + [H]", "bond_dissociation_enthalpy_kj_per_mol": 464.2}
{"bond": "C-H", "radicals_formed": "CSc1c[c]nnc1 + [H]", "bond_dissociation_enthalpy_kj_per_mol": 453.6}
{"bond": "C-H", "radicals_formed": "CSc1[c]nncc1 + [H]", "bond_dissociation_enthalpy_kj_per_mol": 450.4}
{"bond": "C-H", "radicals_formed": "[CH2]Sc1ccnnc1 + [H]", "bond_dissociation_enthalpy_kj_per_mol": 399.7}
{"bond": "C-S", "radicals_formed": "C[S] + [c]1ccnnc1", "bond_dissociation_enthalpy_kj_per_mol": 359.9}
{"bond": "C-S", "radicals_formed": "[CH3] + [S]c1ccnnc1", "bond_dissociation_enthalpy_kj_per_mol": 300.1}

OCC=CCF

{"bond": "C-H", "radicals_formed": "OCC=[C]CF + [H]", "bond_dissociation_enthalpy_kj_per_mol": 461.9}
{"bond": "C-H", "radicals_formed": "OC[C]=CCF + [H]", "bond_dissociation_enthalpy_kj_per_mol": 459.0}
{"bond": "O-H", "radicals_formed": "[O]CC=CCF + [H]", "bond_dissociation_enthalpy_kj_per_mol": 438.9}
{"bond": "C-C", "radicals_formed": "[CH]=CCO + [CH2]F", "bond_dissociation_enthalpy_kj_per_mol": 428.0}
{"bond": "C-C", "radicals_formed": "[CH2]O + [CH]=CCF", "bond_dissociation_enthalpy_kj_per_mol": 410.6}
{"bond": "C-F", "radicals_formed": "[CH2]C=CCO + [F]", "bond_dissociation_enthalpy_kj_per_mol": 406.5}
{"bond": "C-H", "radicals_formed": "OCC=C[CH]F + [H]", "bond_dissociation_enthalpy_kj_per_mol": 353.8}
{"bond": "C-H", "radicals_formed": "O[CH]C=CCF + [H]", "bond_dissociation_enthalpy_kj_per_mol": 335.7}
{"bond": "C-O", "radicals_formed": "[OH] + [CH2]C=CCF", "bond_dissociation_enthalpy_kj_per_mol": 331.4}

CC1CC(=O)N(C=O)C1

{"bond": "C-H", "radicals_formed": "[CH2]C1CC(=O)N(C=O)C1 + [H]", "bond_dissociation_enthalpy_kj_per_mol": 426.9}
{"bond": "C-N", "radicals_formed": "CC1C[N]C(=O)C1 + [CH]=O", "bond_dissociation_enthalpy_kj_per_mol": 423.8}
{"bond": "C-H", "radicals_formed": "CC1CC(=O)N([C]=O)C1 + [H]", "bond_dissociation_enthalpy_kj_per_mol": 406.6}
{"bond": "C-H", "radicals_formed": "C[C]1CC(=O)N(C=O)C1 + [H]", "bond_dissociation_enthalpy_kj_per_mol": 403.0}
{"bond": "C-H", "radicals_formed": "CC1[CH]N(C=O)C(=O)C1 + [H]", "bond_dissociation_enthalpy_kj_per_mol": 397.8}
{"bond": "C-H", "radicals_formed": "CC1[CH]C(=O)N(C=O)C1 + [H]", "bond_dissociation_enthalpy_kj_per_mol": 396.6}
{"bond": "C-C", "radicals_formed": "[CH3] + O=CN1C[CH]CC1=O", "bond_dissociation_enthalpy_kj_per_mol": 369.8}

C[SiH2]CF

{"bond": "C-F", "radicals_formed": "[CH2][SiH2]C + [F]", "bond_dissociation_enthalpy_kj_per_mol": 436.5}
{"bond": "C-H", "radicals_formed": "[CH2][SiH2]CF + [H]", "bond_dissociation_enthalpy_kj_per_mol": 425.2}
{"bond": "C-H", "radicals_formed": "C[SiH2][CH]F + [H]", "bond_dissociation_enthalpy_kj_per_mol": 396.1}
{"bond": "Si-H", "radicals_formed": "C[SiH]CF + [H]", "bond_dissociation_enthalpy_kj_per_mol": 390.1}
{"bond": "C-Si", "radicals_formed": "[CH3] + FC[SiH2]", "bond_dissociation_enthalpy_kj_per_mol": 379.6}
{"bond": "C-Si", "radicals_formed": "C[SiH2] + [CH2]F", "bond_dissociation_enthalpy_kj_per_mol": 351.9}

O=C(F)C[SiH3]

{"bond": "C-F", "radicals_formed": "O=[C]C[SiH3] + [F]", "bond_dissociation_enthalpy_kj_per_mol": 505.7}
{"bond": "C-H", "radicals_formed": "O=C(F)[CH][SiH3] + [H]", "bond_dissociation_enthalpy_kj_per_mol": 405.2}
{"bond": "C-C", "radicals_formed": "O=[C]F + [CH2][SiH3]", "bond_dissociation_enthalpy_kj_per_mol": 398.0}
{"bond": "Si-H", "radicals_formed": "O=C(F)C[SiH2] + [H]", "bond_dissociation_enthalpy_kj_per_mol": 387.8}
{"bond": "C-Si", "radicals_formed": "[CH2]C(=O)F + [SiH3]", "bond_dissociation_enthalpy_kj_per_mol": 349.5}